# Computed conformers (isolated molecules, atoms numbered as in the SMILES, hydrogens last, ±0.1 kcal/mol)

## N#C[C@@H]1CCC=C1B(O)O

conformer,shape,energy above the lowest (kcal/mol)
1,C6-C7-B8-O9 -8°; C7-B8-O9-H17 -3°; C7-B8-O10-H18 179°,0.00
2,C6-C7-B8-O9 41°; C7-B8-O9-H17 5°; C7-B8-O10-H18 7°,1.75
3,C6-C7-B8-O9 -1°; C7-B8-O9-H17 179°; C7-B8-O10-H18 178°,1.97

18
N#C[C@@H]1CCC=C1B(O)O conformer 1, 0.00 kcal/mol
N 1.463 -2.076 1.843
C 1.147 -1.518 0.881
C 0.758 -0.764 -0.319
C 1.772 0.356 -0.637
C 1.220 1.593 0.084
C -0.249 1.287 0.172
C -0.538 -0.003 -0.051
B -1.935 -0.692 -0.032
O -3.087 -0.082 0.373
O -1.997 -1.978 -0.465
H 0.654 -1.479 -1.134
H 2.787 0.098 -0.348
H 1.753 0.527 -1.713
H 1.640 1.696 1.089
H 1.431 2.518 -0.450
H -0.981 2.048 0.417
H -2.955 0.808 0.701
H -2.884 -2.340 -0.410

18
N#C[C@@H]1CCC=C1B(O)O conformer 2, 1.75 kcal/mol
N -0.463 -1.045 2.865
C -0.638 -0.888 1.732
C -0.847 -0.597 0.309
C -0.354 -1.724 -0.628
C 1.035 -1.274 -1.104
C 1.008 0.210 -0.868
C -0.005 0.615 -0.089
B -0.215 2.061 0.487
O 0.030 3.173 -0.260
O -0.642 2.285 1.756
H -1.914 -0.411 0.182
H -0.350 -2.696 -0.141
H -1.033 -1.774 -1.476
H 1.836 -1.727 -0.515
H 1.219 -1.535 -2.145
H 1.782 0.868 -1.241
H 0.257 2.962 -1.165
H -0.708 1.497 2.299

18
N#C[C@@H]1CCC=C1B(O)O conformer 3, 1.97 kcal/mol
N -1.310 2.655 1.031
C -0.561 1.949 0.501
C 0.357 1.041 -0.198
C 0.052 0.976 -1.711
C -0.891 -0.226 -1.869
C -0.559 -1.064 -0.666
C 0.133 -0.394 0.267
B 0.595 -0.944 1.643
O 0.266 -2.227 1.973
O 1.319 -0.096 2.432
H 1.370 1.388 0.004
H -0.358 1.906 -2.096
H 0.987 0.772 -2.231
H -1.941 0.075 -1.832
H -0.741 -0.754 -2.809
H -0.877 -2.091 -0.552
H 0.580 -2.525 2.827
H 1.578 -0.440 3.288

## CCc1cccc(CO[C@@]23NCC[C@@H]2Nc2nnncc23)c1

conformer,shape,energy above the lowest (kcal/mol)
1,C1-C2-C3-C4 -89°; C6-C7-C8-O9 -124°; C7-C8-O9-C10 70°; C8-O9-C10-N11 41°,0.00
2,C1-C2-C3-C4 103°; C6-C7-C8-O9 65°; C7-C8-O9-C10 70°; C8-O9-C10-N11 37°,0.13
3,C1-C2-C3-C4 89°; C6-C7-C8-O9 25°; C7-C8-O9-C10 -172°; C8-O9-C10-N11 -55°,0.38
4,C1-C2-C3-C4 102°; C6-C7-C8-O9 -160°; C7-C8-O9-C10 91°; C8-O9-C10-N11 71°,1.00
5,C1-C2-C3-C4 -109°; C6-C7-C8-O9 -58°; C7-C8-O9-C10 -80°; C8-O9-C10-N11 -178°,1.15

## CCc1cccc(CO[C@@]23NCC[C@H]2Nc2nnncc23)c1

conformer,shape,energy above the lowest (kcal/mol)
1,C1-C2-C3-C4 78°; C6-C7-C8-O9 -116°; C7-C8-O9-C10 67°; C8-O9-C10-N11 53°,0.00
2,C1-C2-C3-C4 -92°; C6-C7-C8-O9 138°; C7-C8-O9-C10 -78°; C8-O9-C10-N11 171°,0.93
3,C1-C2-C3-C4 90°; C6-C7-C8-O9 68°; C7-C8-O9-C10 -161°; C8-O9-C10-N11 80°,1.91
4,C1-C2-C3-C4 88°; C6-C7-C8-O9 -95°; C7-C8-O9-C10 -173°; C8-O9-C10-N11 -173°,2.57
5,C1-C2-C3-C4 170°; C6-C7-C8-O9 77°; C7-C8-O9-C10 -164°; C8-O9-C10-N11 78°,2.67

## O=CCSC(=O)CO

conformer,shape,energy above the lowest (kcal/mol)
1,O1-C2-C3-S4 125°; C2-C3-S4-C5 84°; C3-S4-C5-O6 1°; S4-C5-C7-O8 -174°; C5-C7-O8-H14 -8°; hydrogen bond O8-H···O6 2.08 Å,0.00
2,O1-C2-C3-S4 3°; C2-C3-S4-C5 71°; C3-S4-C5-O6 6°; S4-C5-C7-O8 -168°; C5-C7-O8-H14 -17°; hydrogen bond O8-H···O6 2.11 Å,0.19
3,O1-C2-C3-S4 -165°; C2-C3-S4-C5 62°; C3-S4-C5-O6 -3°; S4-C5-C7-O8 174°; C5-C7-O8-H14 7°; hydrogen bond O8-H···O6 2.08 Å,0.39
4,O1-C2-C3-S4 0°; C2-C3-S4-C5 180°; C3-S4-C5-O6 2°; S4-C5-C7-O8 -175°; C5-C7-O8-H14 -7°; hydrogen bond O8-H···O6 2.06 Å,1.09

14
O=CCSC(=O)CO conformer 1, 0.00 kcal/mol
O 3.360 -1.042 -1.171
C 2.309 -0.531 -0.879
C 0.975 -1.091 -1.307
S -0.087 -1.348 0.130
C -0.729 0.289 0.288
O -0.449 1.196 -0.460
C -1.668 0.490 1.460
O -2.226 1.771 1.439
H 2.261 0.387 -0.270
H 0.467 -0.386 -1.965
H 1.109 -2.050 -1.799
H -1.093 0.324 2.376
H -2.454 -0.267 1.419
H -1.776 2.257 0.738

14
O=CCSC(=O)CO conformer 2, 0.19 kcal/mol
O 1.495 0.951 -1.765
C 0.368 0.979 -2.178
C -0.711 -0.023 -1.829
S -0.201 -1.270 -0.649
C -0.118 -0.225 0.769
O -0.466 0.932 0.769
C 0.451 -0.883 2.008
O 0.226 -0.094 3.141
H 0.032 1.769 -2.872
H -1.575 0.517 -1.444
H -1.019 -0.543 -2.738
H -0.007 -1.864 2.143
H 1.520 -1.033 1.825
H 0.004 0.787 2.819

14
O=CCSC(=O)CO conformer 3, 0.39 kcal/mol
O -2.412 -1.666 1.622
C -1.636 -1.530 0.715
C -0.148 -1.766 0.895
S 0.852 -1.107 -0.447
C 0.431 0.592 -0.239
O -0.367 0.975 0.587
C 1.143 1.555 -1.164
O 0.643 2.852 -1.019
H -1.966 -1.260 -0.303
H 0.167 -1.356 1.851
H 0.034 -2.842 0.896
H 1.018 1.210 -2.193
H 2.211 1.513 -0.928
H 0.031 2.829 -0.274

14
O=CCSC(=O)CO conformer 4, 1.09 kcal/mol
O 3.277 -1.189 0.758
C 2.480 -0.819 1.581
C 1.104 -0.310 1.261
S 0.826 -0.334 -0.518
C -0.818 0.294 -0.490
O -1.405 0.627 0.515
C -1.483 0.381 -1.850
O -2.737 0.991 -1.751
H 2.722 -0.833 2.657
H 0.360 -0.926 1.768
H 0.990 0.703 1.648
H -1.569 -0.636 -2.245
H -0.838 0.946 -2.526
H -2.907 1.106 -0.808

## Nc1cccc(/C=C/Cc2ccccc2)c1

conformer,shape,energy above the lowest (kcal/mol)
1,H17-N1-C2-C3 28°; C5-C6-C7-C8 -167°; C7-C8-C9-C10 119°; C8-C9-C10-C11 -56°,0.00
2,H17-N1-C2-C3 27°; C5-C6-C7-C8 15°; C7-C8-C9-C10 0°; C8-C9-C10-C11 88°,0.02
3,H17-N1-C2-C3 27°; C5-C6-C7-C8 173°; C7-C8-C9-C10 120°; C8-C9-C10-C11 125°,0.04
4,H17-N1-C2-C3 156°; C5-C6-C7-C8 165°; C7-C8-C9-C10 1°; C8-C9-C10-C11 90°,0.07
5,H17-N1-C2-C3 155°; C5-C6-C7-C8 -5°; C7-C8-C9-C10 120°; C8-C9-C10-C11 123°,0.08

## COC(=O)[C@@H](F)CC(C)=O

conformer,shape,energy above the lowest (kcal/mol)
1,C1-O2-C3-O4 2°; O2-C3-C5-F6 62°; C3-C5-C7-C8 67°; C5-C7-C8-C9 -152°,0.00
2,C1-O2-C3-O4 0°; O2-C3-C5-F6 87°; C3-C5-C7-C8 65°; C5-C7-C8-C9 -175°,0.05
3,C1-O2-C3-O4 5°; O2-C3-C5-F6 13°; C3-C5-C7-C8 -58°; C5-C7-C8-C9 -165°,0.19
4,C1-O2-C3-O4 0°; O2-C3-C5-F6 12°; C3-C5-C7-C8 164°; C5-C7-C8-C9 159°,0.51
5,C1-O2-C3-O4 -4°; O2-C3-C5-F6 165°; C3-C5-C7-C8 -48°; C5-C7-C8-C9 -73°,1.38

19
COC(=O)[C@@H](F)CC(C)=O conformer 1, 0.00 kcal/mol
C 2.120 -1.027 -2.440
O 1.075 -1.498 -1.578
C 0.734 -0.654 -0.611
O 1.215 0.439 -0.450
C -0.353 -1.245 0.277
F 0.156 -2.393 0.866
C -0.762 -0.264 1.345
C -1.456 0.940 0.735
C -1.339 2.232 1.489
O -2.070 0.841 -0.304
H 3.019 -0.831 -1.863
H 1.808 -0.115 -2.941
H 2.286 -1.824 -3.155
H -1.199 -1.531 -0.344
H 0.105 0.049 1.924
H -1.466 -0.751 2.023
H -2.004 2.977 1.063
H -0.306 2.574 1.418
H -1.562 2.080 2.545

19
COC(=O)[C@@H](F)CC(C)=O conformer 2, 0.05 kcal/mol
C 1.392 1.268 2.825
O 0.160 0.925 2.177
C 0.216 0.936 0.847
O 1.195 1.204 0.201
C -1.141 0.610 0.239
F -1.838 1.809 0.148
C -0.992 0.026 -1.142
C -0.290 -1.313 -1.097
C 0.025 -1.955 -2.418
O 0.004 -1.824 -0.038
H 2.170 0.567 2.538
H 1.188 1.207 3.887
H 1.693 2.274 2.545
H -1.692 -0.047 0.907
H -0.422 0.710 -1.772
H -1.976 -0.098 -1.598
H 0.455 -2.939 -2.259
H 0.730 -1.327 -2.963
H -0.877 -2.032 -3.026

19
COC(=O)[C@@H](F)CC(C)=O conformer 3, 0.19 kcal/mol
C -1.626 -1.097 -2.658
O -1.565 -1.102 -1.226
C -1.211 0.060 -0.699
O -1.035 1.082 -1.313
C -1.130 0.033 0.817
F -1.168 -1.249 1.315
C 0.116 0.733 1.311
C 1.388 0.124 0.752
C 2.667 0.506 1.443
O 1.361 -0.615 -0.205
H -2.345 -0.360 -3.003
H -1.932 -2.098 -2.937
H -0.646 -0.865 -3.066
H -2.016 0.554 1.185
H 0.084 1.780 1.004
H 0.138 0.713 2.401
H 2.665 0.097 2.455
H 3.516 0.116 0.892
H 2.739 1.590 1.532

19
COC(=O)[C@@H](F)CC(C)=O conformer 4, 0.51 kcal/mol
C -0.279 2.076 3.133
O 0.347 1.687 1.902
C -0.460 1.061 1.055
O -1.623 0.819 1.262
C 0.216 0.693 -0.253
F 1.582 0.858 -0.172
C -0.091 -0.733 -0.639
C 0.222 -1.011 -2.098
C 0.437 -2.453 -2.464
O 0.271 -0.118 -2.912
H -0.638 1.198 3.663
H 0.492 2.581 3.700
H -1.115 2.741 2.935
H -0.156 1.371 -1.023
H -1.156 -0.920 -0.485
H 0.454 -1.421 0.009
H -0.360 -3.072 -2.053
H 0.485 -2.562 -3.543
H 1.372 -2.794 -2.019